Tautomers (computed, isolated molecules, 298.15 K, ±2 kJ/mol)

{"tautomer_a": "CCc1oc(C(=O)O)cc1N", "tautomer_b": "CC=C1OC(C(=O)O)C=C1N", "delta_h_a_to_b_kj_per_mol": 44, "delta_g_a_to_b_kj_per_mol": 46}
{"tautomer_a": "CCc1oc(C(=O)O)cc1N", "tautomer_b": "CC=C1OC(C(=O)O)CC1=N", "delta_h_a_to_b_kj_per_mol": 52, "delta_g_a_to_b_kj_per_mol": 54}
{"tautomer_a": "CCc1oc(C(=O)O)cc1N", "tautomer_b": "CC=c1oc(=C(O)O)cc1N", "delta_h_a_to_b_kj_per_mol": 126, "delta_g_a_to_b_kj_per_mol": 124}